Torsional profiles (calculated, isolated molecules, the rest relaxed at each angle, atoms numbered as in the SMILES, hydrogens last, from a machine-learned potential, ±0.4 kJ/mol)

**C[S@@](=O)n1ccc(=O)cc1**

C1-S2-N4-C5 angle (degrees): energy (kJ/mol)
- 0: 18.1
- 15: 20.0
- 30: 19.6
- 45: 17.0
- 60: 9.8
- 75: 3.7
- 90: 0.7
- 105: 0.0
- 120: 0.7
- 135: 2.7
- 150: 6.1
- 165: 10.6
- 180: 16.6
- 195: 19.6
- 210: 16.6
- 225: 12.4
- 240: 8.7
- 255: 5.2
- 270: 2.1
- 285: 0.2
- 300: 0.9
- 315: 4.7
- 330: 9.5
- 345: 14.3

**CC1=C[C@@H]1O**

C3-C4-O5-H11 angle (degrees): energy (kJ/mol)
- 0: 1.5
- 15: 2.8
- 30: 3.5
- 45: 3.3
- 60: 2.5
- 75: 1.6
- 90: 1.1
- 105: 1.2
- 120: 1.9
- 135: 2.7
- 150: 3.0
- 165: 2.8
- 180: 2.2
- 195: 1.9
- 210: 2.2
- 225: 3.2
- 240: 4.6
- 255: 5.7
- 270: 5.9
- 285: 4.8
- 300: 2.9
- 315: 1.0
- 330: 0.0
- 345: 0.3

**COC(=O)C(C)=O**

C1-O2-C3-O4 angle (degrees): energy (kJ/mol)
- 0: 0.0
- 15: 3.3
- 30: 12.4
- 45: 25.1
- 60: 37.5
- 75: 46.2
- 90: 48.9
- 105: 47.0
- 120: 42.7
- 135: 37.2
- 150: 30.3
- 165: 26.8
- 180: 28.8
- 195: 26.8
- 210: 30.3
- 225: 37.2
- 240: 42.7
- 255: 47.0
- 270: 48.9
- 285: 46.2
- 300: 37.5
- 315: 25.1
- 330: 12.4
- 345: 3.3

**O=S(=O)(O)CCl**

O1-S2-C5-Cl6 angle (degrees): energy (kJ/mol)
- 0: 20.9
- 15: 16.5
- 30: 10.8
- 45: 6.8
- 60: 6.8
- 75: 8.9
- 90: 12.8
- 105: 17.9
- 120: 18.9
- 135: 12.7
- 150: 5.0
- 165: 0.0
- 180: 0.2
- 195: 0.0
- 210: 5.0
- 225: 12.7
- 240: 18.9
- 255: 17.9
- 270: 12.8
- 285: 8.9
- 300: 6.8
- 315: 6.8
- 330: 10.8
- 345: 16.5

**O=CCC[SiH3]**

C2-C3-C4-Si5 angle (degrees): energy (kJ/mol)
- 0: 10.2
- 15: 8.9
- 30: 5.7
- 45: 2.3
- 60: 1.4
- 75: 2.4
- 90: 3.9
- 105: 6.7
- 120: 8.0
- 135: 6.6
- 150: 3.7
- 165: 1.1
- 180: 0.0
- 195: 1.1
- 210: 3.7
- 225: 6.6
- 240: 8.0
- 255: 6.7
- 270: 3.9
- 285: 2.4
- 300: 1.4
- 315: 2.3
- 330: 5.7
- 345: 8.9

**C=C(C)[C@@H]1NC(=O)NC1=O**

C1-C2-C4-N5 angle (degrees): energy (kJ/mol)
- 0: 1.8
- 15: 0.0
- 30: 2.5
- 45: 8.2
- 60: 13.6
- 75: 15.3
- 90: 13.7
- 105: 11.5
- 120: 10.7
- 135: 11.4
- 150: 12.9
- 165: 14.5
- 180: 13.7
- 195: 9.9
- 210: 5.7
- 225: 2.9
- 240: 1.9
- 255: 2.9
- 270: 6.6
- 285: 11.9
- 300: 16.5
- 315: 17.4
- 330: 13.4
- 345: 6.7